**Bonds broken and formed (calculated, isolated molecules, 298.15 K, bond dissociation enthalpies in kcal/mol, from a machine-learned potential, ±0.5 kcal/mol)**

NCc1ccsc1 + ammonia (N) -> NCN + thiophene (c1ccsc1)
Broken: C-C in NCc1ccsc1 97.9, N-H in ammonia (N) 107.2
Formed: C-N in NCN 81.9, C-H in thiophene (c1ccsc1) 115.5
ΔH = 205.1 - 197.4 = 7.7 kcal/mol